# Calculated enthalpies of isomers of C9H11NO2 (isolated molecules, 298.15 K, ±0.01 eV)

isomer: enthalpy above the lowest of these (eV)
OCC[C@H]1O[C@@H]1c1ccncc1: 0.000
OCC[C@H]1O[C@H]1c1ccncc1: 0.022